**Reaction thermochemistry, calculated (gas phase, 298.15 K, machine-learned potential, ±0.03 eV)**

| reaction | type | ΔH (eV) | ΔG (eV) | log10 K |
| --- | --- | --- | --- | --- |
| CC#CCOS(C)(=O)=O + ClCl ⇌ CC#CC(Cl)OS(C)(=O)=O + Cl | chlorination of a saturated carbon | -1.209 | -1.153 | 19.5 |
| CC#CCOS(C)(=O)=O + C ⇌ C#CC + CCOS(C)(=O)=O | exchange of groups with methane | 0.056 | 0.043 | -0.7 |
| CC#CCOS(C)(=O)=O + N ⇌ CC#CCN + CS(=O)(=O)O | exchange of methylsulfonyloxy for amino | -0.058 | -0.106 | 1.8 |
| CC#CCOS(C)(=O)=O + ClCl ⇌ CC#CCOS(=O)(=O)CCl + Cl | chlorination of a saturated carbon | -0.996 | -0.926 | 15.7 |
| CC(C)COS(C)(=O)=O + ClCl ⇌ CC(C)(Cl)COS(C)(=O)=O + Cl | chlorination of a saturated carbon | -1.375 | -1.340 | 22.7 |
| CC(C)COS(C)(=O)=O + O ⇌ CC(C)CO + CS(=O)(=O)O | hydrolysis of the sulfonate or sulfate | 0.231 | 0.152 | -2.6 |
| CC(C)COS(C)(=O)=O + C ⇌ CCC + CCOS(C)(=O)=O | exchange of groups with methane | 0.199 | 0.091 | -1.5 |
| CC(C)COS(C)(=O)=O + N ⇌ CC(C)CN + CS(=O)(=O)O | exchange of methylsulfonyloxy for amino | 0.116 | 0.047 | -0.8 |
| CCCOS(C)(=O)=O + C ⇌ CC + CCOS(C)(=O)=O | exchange of groups with methane | 0.116 | 0.067 | -1.1 |
| CCCOS(C)(=O)=O + ClCl ⇌ CS(=O)(=O)OCCCCl + Cl | chlorination of a saturated carbon | -1.268 | -1.213 | 20.5 |
| CCCOS(C)(=O)=O + ClCl ⇌ CCC(Cl)OS(C)(=O)=O + Cl | chlorination of a saturated carbon | -1.378 | -1.324 | 22.4 |
| CCCOS(C)(=O)=O + N ⇌ CCCN + CS(=O)(=O)O | exchange of methylsulfonyloxy for amino | 0.106 | 0.051 | -0.9 |
| COCCOS(C)(=O)=O + ClCl ⇌ COCCOS(=O)(=O)CCl + Cl | chlorination of a saturated carbon | -0.985 | -0.968 | 16.4 |
| COCCOS(C)(=O)=O + O ⇌ COCCO + CS(=O)(=O)O | hydrolysis of the sulfonate or sulfate | 0.147 | 0.047 | -0.8 |
| COCCOS(C)(=O)=O + ClCl ⇌ COC(Cl)COS(C)(=O)=O + Cl | chlorination of a saturated carbon | -1.419 | -1.415 | 23.9 |
| COCCOS(C)(=O)=O + C ⇌ CCOS(C)(=O)=O + COC | exchange of groups with methane | 0.217 | 0.087 | -1.5 |
| COCOS(C)(=O)=O + ClCl ⇌ CS(=O)(=O)OCOCCl + Cl | chlorination of a saturated carbon | -1.298 | -1.267 | 21.4 |
| COCOS(C)(=O)=O + N ⇌ COCN + CS(=O)(=O)O | exchange of methylsulfonyloxy for amino | 0.068 | -0.004 | 0.1 |
| COCOS(C)(=O)=O + O ⇌ COCO + CS(=O)(=O)O | hydrolysis of the sulfonate or sulfate | 0.138 | 0.065 | -1.1 |
| COCOS(C)(=O)=O + ClCl ⇌ COCOS(=O)(=O)CCl + Cl | chlorination of a saturated carbon | -0.897 | -0.882 | 14.9 |
| CS(=O)(=O)OCB(O)O + ClCl ⇌ O=S(=O)(CCl)OCB(O)O + Cl | chlorination of a saturated carbon | -0.932 | -0.927 | 15.7 |
| CS(=O)(=O)OCB(O)O + O ⇌ CS(=O)(=O)O + OCB(O)O | hydrolysis of the sulfonate or sulfate | 0.189 | 0.091 | -1.5 |
| CS(=O)(=O)OCB(O)O + N ⇌ NCB(O)O + CS(=O)(=O)O | exchange of methylsulfonyloxy for amino | 0.025 | -0.056 | 0.9 |
| CS(=O)(=O)OCB(O)O + ClCl ⇌ CS(=O)(=O)OC(Cl)B(O)O + Cl | chlorination of a saturated carbon | -1.104 | -1.081 | 18.3 |
| CS(=O)(=O)OCC#N + C ⇌ CC#N + COS(C)(=O)=O | exchange of groups with methane | -0.192 | -0.243 | 4.1 |
| CS(=O)(=O)OCC#N + O ⇌ CS(=O)(=O)O + N#CCO | hydrolysis of the sulfonate or sulfate | 0.022 | -0.022 | 0.4 |
| CS(=O)(=O)OCC#N + ClCl ⇌ N#CCOS(=O)(=O)CCl + Cl | chlorination of a saturated carbon | -0.941 | -0.893 | 15.1 |
| CS(=O)(=O)OCC#N + ClCl ⇌ CS(=O)(=O)OC(Cl)C#N + Cl | chlorination of a saturated carbon | -0.972 | -0.929 | 15.7 |
| CS(=O)(=O)OCC(F)F + C ⇌ CCOS(C)(=O)=O + FCF | exchange of groups with methane | 0.196 | 0.098 | -1.6 |
| CS(=O)(=O)OCC(F)F + N ⇌ NCC(F)F + CS(=O)(=O)O | exchange of methylsulfonyloxy for amino | -0.123 | -0.181 | 3.1 |
| CS(=O)(=O)OCC(F)F + C ⇌ CC(F)F + COS(C)(=O)=O | exchange of groups with methane | 0.015 | -0.096 | 1.6 |
| CS(=O)(=O)OCC(F)F + ClCl ⇌ O=S(=O)(CCl)OCC(F)F + Cl | chlorination of a saturated carbon | -0.934 | -0.904 | 15.3 |